## Reaction enthalpies from bond strengths (calculated, isolated molecules, 298.15 K, bond dissociation enthalpies in kJ/mol, from a machine-learned potential, ±1.9 kJ/mol)

CC(C)CC(C)C + hydrogen chloride, Cl -> CC(C)Cl + isobutane, CC(C)C: ΔH 12.8 kJ/mol
  broken: C-C in CC(C)CC(C)C 364.3, Cl-H in hydrogen chloride, Cl 431.1
  formed: C-Cl in CC(C)Cl 356.8, C-H in isobutane, CC(C)C 425.8